## Bonds broken and formed, calculated (isolated molecules, 298.15 K, bond dissociation enthalpies in kcal/mol, ±0.5 kcal/mol)

CC(=O)C=CN(C)C + [H][H] -> C + CN(C)C=CC=O; broken C-C in CC(=O)C=CN(C)C 82.5, H-H in [H][H] 104.1; formed C-H in C 104.7, C-H in CN(C)C=CC=O 89.1; ΔH 186.6 - 193.8 = -7.2 kcal/mol